# Isomers (computed, gas phase, 298.15 K, ±0.2 kcal/mol)

## C11H13ClO5

| isomer | enthalpy above the lowest of these (kcal/mol) |
| --- | --- |
| COC(=O)[C@@H](O)c1ccc(Cl)cc1[C@@H](O)OC | 0.5 |
| COC(=O)[C@@H](O)c1ccc(Cl)cc1[C@H](O)OC | 0.0 |

## C8H16O3

| isomer | enthalpy above the lowest of these (kcal/mol) |
| --- | --- |
| CC(C)(C)C[C@@H](O)[C@H](O)C=O | 0.8 |
| CC(C)(C)C[C@@H](O)[C@@H](O)C=O | 0.0 |

## C10H14O2

| isomer | enthalpy above the lowest of these (kcal/mol) |
| --- | --- |
| C=CO[C@@H](/C=C\C(C)=O)C1CC1 | 0.8 |
| C=CO[C@@H](/C=C/C(C)=O)C1CC1 | 0.0 |